Calculated conformers (gas phase, atoms numbered as in the SMILES, hydrogens last, from a machine-learned potential, ±0.1 kcal/mol)

**CP(C)/C=C/[C@H]1CCC[C@]2(CO)[C@H]1CCC[C@@H](N)[C@H]2S(N)(=O)=O**

conformer: shape | energy above the lowest (kcal/mol)
1: C1-P2-C4-C5 18°; C4-C5-C6-C7 144°; C9-C10-C11-O12 177°; C10-C11-O12-H41 0°; C16-C17-N18-H50 -13°; C5 on C6 equatorial; C11 on C10 axial; C19 on C10 equatorial; C14 on C13 axial; hydrogen bond O12-H···N18 1.81 Å; hydrogen bond N21-H···O12 2.03 Å | 0.00
2: C1-P2-C4-C5 16°; C4-C5-C6-C7 -3°; C9-C10-C11-O12 -177°; C10-C11-O12-H41 -87°; C16-C17-N18-H50 -158°; C5 on C6 equatorial; C11 on C10 axial; C19 on C10 equatorial; C14 on C13 axial; hydrogen bond O12-H···O22 2.08 Å | 1.33
3: C1-P2-C4-C5 130°; C4-C5-C6-C7 2°; C9-C10-C11-O12 -180°; C10-C11-O12-H41 -95°; C16-C17-N18-H50 -53°; C5 on C6 equatorial; C11 on C10 axial; C19 on C10 equatorial; C14 on C13 axial; hydrogen bond N18-H···O12 2.23 Å; hydrogen bond N21-H···N18 2.18 Å | 3.51
4: C1-P2-C4-C5 -120°; C4-C5-C6-C7 141°; C9-C10-C11-O12 -165°; C10-C11-O12-H41 -9°; C16-C17-N18-H50 -59°; C5 on C6 equatorial; C11 on C10 axial; C19 on C10 equatorial; C14 on C13 axial; hydrogen bond O12-H···O23 1.99 Å; hydrogen bond N18-H···O22 2.18 Å; hydrogen bond N21-H···O12 2.11 Å | 3.67
5: C1-P2-C4-C5 128°; C4-C5-C6-C7 1°; C9-C10-C11-O12 59°; C10-C11-O12-H41 89°; C16-C17-N18-H50 71°; C5 on C6 equatorial; C11 on C10 axial; C19 on C10 equatorial; C14 on C13 axial; hydrogen bond O12-H···O22 1.92 Å; hydrogen bond N18-H···O23 2.18 Å | 3.99

**CP(C)/C=C\[C@H]1CCC[C@]2(CO)[C@H]1CCC[C@@H](N)[C@H]2S(N)(=O)=O**

1: C1-P2-C4-C5 110°; C4-C5-C6-C7 157°; C9-C10-C11-O12 65°; C10-C11-O12-H41 95°; C16-C17-N18-H50 -169°; C5 on C6 equatorial; C11 on C10 axial; C19 on C10 equatorial; C14 on C13 axial; hydrogen bond O12-H···O22 1.93 Å; hydrogen bond N21-H···N18 1.97 Å | 0.00
2: C1-P2-C4-C5 -70°; C4-C5-C6-C7 174°; C9-C10-C11-O12 -157°; C10-C11-O12-H41 -54°; C16-C17-N18-H50 -39°; C5 on C6 equatorial; C11 on C10 axial; C19 on C10 equatorial; C14 on C13 axial; hydrogen bond O12-H···N18 1.82 Å; hydrogen bond N18-H···O23 2.13 Å | 0.62
3: C1-P2-C4-C5 -160°; C4-C5-C6-C7 178°; C9-C10-C11-O12 62°; C10-C11-O12-H41 94°; C16-C17-N18-H50 -51°; C5 on C6 equatorial; C11 on C10 axial; C19 on C10 equatorial; C14 on C13 axial; hydrogen bond O12-H···O22 1.92 Å; hydrogen bond N21-H···N18 1.97 Å | 3.10
4: C1-P2-C4-C5 -55°; C4-C5-C6-C7 176°; C9-C10-C11-O12 52°; C10-C11-O12-H41 100°; C16-C17-N18-H50 -160°; C5 on C6 equatorial; C11 on C10 axial; C19 on C10 equatorial; C14 on C13 axial; hydrogen bond O12-H···O23 2.01 Å; hydrogen bond N18-H···O23 2.24 Å; hydrogen bond N21-H···O12 2.09 Å | 3.76
5: C1-P2-C4-C5 158°; C4-C5-C6-C7 -7°; C9-C10-C11-O12 58°; C10-C11-O12-H41 86°; C16-C17-N18-H50 -63°; C5 on C6 equatorial; C11 on C10 axial; C19 on C10 equatorial; C14 on C13 axial; hydrogen bond N18-H···O23 2.21 Å | 4.91

**CP(C)/C=C/c1[nH]ccc1/C(C#Cc1cc[nH]c1)=N/c1cnoc1**

1: C1-P2-C4-C5 -128°; C4-C5-C6-N7 -9°; C9-C10-C11-C12 173°; C11-N19-C20-C21 32° | 0.00
2: C1-P2-C4-C5 -129°; C4-C5-C6-N7 11°; C9-C10-C11-C12 -175°; C11-N19-C20-C21 -34° | 0.00
3: C1-P2-C4-C5 -19°; C4-C5-C6-N7 4°; C9-C10-C11-C12 -2°; C11-N19-C20-C21 -37° | 0.27
4: C1-P2-C4-C5 120°; C4-C5-C6-N7 -9°; C9-C10-C11-C12 -6°; C11-N19-C20-C21 160° | 0.34
5: C1-P2-C4-C5 -133°; C4-C5-C6-N7 -3°; C9-C10-C11-C12 1°; C11-N19-C20-C21 26° | 0.96

**CP(C)/C=C/c1[nH]ccc1/C(C#Cc1cc[nH]c1)=N\c1cnoc1**

1: C1-P2-C4-C5 117°; C4-C5-C6-N7 -20°; C9-C10-C11-C12 -50°; C11-N19-C20-C21 -32° | 0.00
2: C1-P2-C4-C5 -136°; C4-C5-C6-N7 -20°; C9-C10-C11-C12 -49°; C11-N19-C20-C21 -38° | 0.21
3: C1-P2-C4-C5 -127°; C4-C5-C6-N7 171°; C9-C10-C11-C12 -59°; C11-N19-C20-C21 -29° | 0.96
4: C1-P2-C4-C5 -132°; C4-C5-C6-N7 -160°; C9-C10-C11-C12 -123°; C11-N19-C20-C21 30° | 1.01
5: C1-P2-C4-C5 -131°; C4-C5-C6-N7 10°; C9-C10-C11-C12 -137°; C11-N19-C20-C21 -149° | 2.03

**CP(C)/C=C\c1[nH]ccc1/C(C#Cc1cc[nH]c1)=N/c1cnoc1**

1: C1-P2-C4-C5 129°; C4-C5-C6-N7 2°; C9-C10-C11-C12 2°; C11-N19-C20-C21 33° | 0.00
2: C1-P2-C4-C5 130°; C4-C5-C6-N7 1°; C9-C10-C11-C12 7°; C11-N19-C20-C21 -163° | 0.01
3: C1-P2-C4-C5 135°; C4-C5-C6-N7 -3°; C9-C10-C11-C12 -5°; C11-N19-C20-C21 160° | 0.02

**CP(C)/C=C/c1ccnnn1**

1: C1-P2-C4-C5 23°; C4-C5-C6-C7 179° | 0.00
2: C1-P2-C4-C5 131°; C4-C5-C6-C7 180° | 0.54